Geometry, calculated (isolated molecules, Å, at the energy minimum)

22
C6H10O5S
O 1.0599 -3.9350 -1.2865
C 1.5877 -3.0135 -2.2176
H -1.0409 2.2871 -0.1042
C 0.1143 0.5756 0.3781
C -0.4943 1.7277 0.6437
C -2.0255 2.4477 2.8159
H -2.3715 1.4219 2.9014
H 0.6690 0.0480 1.1412
O 0.0501 3.8095 2.0603
H -2.6393 3.0237 2.1290
H 1.6182 -3.5239 -3.1782
S -0.3575 2.4496 2.2431
H -0.3001 -2.0423 -2.5919
H 1.1148 -1.1010 -3.1048
O 0.7529 -1.1329 -1.0639
H 2.6076 -2.7228 -1.9523
C 0.0431 0.0008 -0.9903
H 1.0497 -3.5065 -0.4280
H -2.0017 2.9271 3.7922
O 0.4032 1.5636 3.0718
C 0.7288 -1.7842 -2.3494
O -0.5685 0.4800 -1.9098
SMILES: CS(=O)(=O)/C=C/C(=O)OCCO